# Computed bonds broken and formed (gas phase, 298.15 K, bond dissociation enthalpies in kJ/mol, machine-learned potential, ±2 kJ/mol)

CC(=O)OC(C)(C)CC(C)(C)C + bromine (BrBr) → CC(=O)OC(C)(C)Br + CC(C)(C)CBr; broken C-C in CC(=O)OC(C)(C)CC(C)(C)C 351.8, Br-Br in bromine (BrBr) 192.5; formed C-Br in CC(=O)OC(C)(C)Br 284.7, C-Br in CC(C)(C)CBr 302.6; ΔH 544.3 - 587.3 = -43.0 kJ/mol